**Calculated isomers (isolated molecules, 298.15 K, ±0.3 kcal/mol)**

C15H27NO:

{"isomer": "C1CC[C@H](CN[C@@]23CCCC[C@@H]2CCC3)OC1", "delta_h_relative_to_the_lowest_isomer_listed_kcal_per_mol": 0.2}
{"isomer": "C1CC[C@H](CN[C@]23CCCC[C@H]2CCC3)OC1", "delta_h_relative_to_the_lowest_isomer_listed_kcal_per_mol": 0.4}
{"isomer": "C1CC[C@H](CN[C@@]23CCCC[C@H]2CCC3)OC1", "delta_h_relative_to_the_lowest_isomer_listed_kcal_per_mol": 5.3}
{"isomer": "C1CC[C@H](CN[C@]23CCCC[C@@H]2CCC3)OC1", "delta_h_relative_to_the_lowest_isomer_listed_kcal_per_mol": 0.0}

C15H18F3NO2S2:

{"isomer": "O=C(c1nscc1C(F)(F)F)[C@H]1CC[C@H](CCO)[C@@H]2CC[C@@H]2S1", "delta_h_relative_to_the_lowest_isomer_listed_kcal_per_mol": 2.7}
{"isomer": "O=C(c1nscc1C(F)(F)F)[C@H]1CC[C@H](CCO)[C@H]2CC[C@H]2S1", "delta_h_relative_to_the_lowest_isomer_listed_kcal_per_mol": 0.0}
{"isomer": "O=C(c1nscc1C(F)(F)F)[C@H]1CC[C@@H](CCO)[C@H]2CC[C@H]2S1", "delta_h_relative_to_the_lowest_isomer_listed_kcal_per_mol": 3.5}
{"isomer": "O=C(c1nscc1C(F)(F)F)[C@H]1CC[C@H](CCO)[C@H]2CC[C@@H]2S1", "delta_h_relative_to_the_lowest_isomer_listed_kcal_per_mol": 0.3}